**Bond lengths and angles (computed, gas phase, atoms numbered as in the SMILES, hydrogens last)**

**CN(C[P@@](C)[C@@H]1CC[C@]2([Si](C)(C)C)SOC[C@H]12)[C@@H]1CCCCNC1**

| bond | length (Å) |
| --- | --- |
| C1-N2 | 1.455 |
| N2-C3 | 1.454 |
| C3-P4 | 1.858 |
| P4-C5 | 1.840 |
| P4-C6 | 1.852 |
| C6-C7 | 1.529 |
| C7-C8 | 1.529 |
| C8-C9 | 1.548 |
| C9-Si10 | 1.888 |
| Si10-C11 | 1.864 |
| Si10-C12 | 1.867 |
| Si10-C13 | 1.875 |
| C9-S14 | 1.831 |
| S14-O15 | 1.665 |
| O15-C16 | 1.426 |
| C16-C17 | 1.531 |
| N2-C18 | 1.468 |
| C18-C19 | 1.524 |
| C19-C20 | 1.529 |
| C20-C21 | 1.530 |
| C21-C22 | 1.528 |
| C22-N23 | 1.458 |
| N23-C24 | 1.460 |
| C17-C6 | 1.536 |
| C24-C18 | 1.535 |
| C17-C9 | 1.566 |

| angle | value (degrees) |
| --- | --- |
| C1-N2-C3 | 110.6 |
| C1-N2-C18 | 115.1 |
| C3-N2-C18 | 113.3 |
| N2-C3-P4 | 110.0 |
| C3-P4-C5 | 97.6 |
| C3-P4-C6 | 96.5 |
| C5-P4-C6 | 103.8 |
| P4-C6-C7 | 120.4 |
| P4-C6-C17 | 115.5 |
| C7-C6-C17 | 103.6 |
| C6-C7-C8 | 102.3 |
| C7-C8-C9 | 105.1 |
| C8-C9-Si10 | 114.1 |
| C8-C9-S14 | 110.0 |

**CN(C[P@@](CC(N)=O)c1nnns1)c1nccnn1**

| bond | length (Å) |
| --- | --- |
| C1-N2 | 1.452 |
| N2-C3 | 1.448 |
| C3-P4 | 1.874 |
| P4-C5 | 1.854 |
| C5-C6 | 1.511 |
| C6-N7 | 1.352 |
| C6=O8 | 1.222 |
| P4-C9 | 1.821 |
| C9:N10 | 1.319 |
| N10:N11 | 1.361 |
| N11:N12 | 1.277 |
| N12:S13 | 1.673 |
| N2-C14 | 1.349 |
| C14:N15 | 1.352 |
| N15:C16 | 1.314 |
| C16:C17 | 1.399 |
| C17:N18 | 1.323 |
| N18:N19 | 1.325 |
| S13:C9 | 1.701 |
| N19:C14 | 1.350 |

| angle | value (degrees) |
| --- | --- |
| C1-N2-C3 | 118.0 |
| C1-N2-C14 | 121.2 |
| C3-N2-C14 | 118.0 |
| N2-C3-P4 | 112.1 |
| C3-P4-C5 | 102.1 |
| C3-P4-C9 | 101.2 |
| C5-P4-C9 | 99.4 |
| P4-C5-C6 | 116.1 |
| C5-C6-N7 | 115.7 |
| C5-C6-O8 | 121.1 |
| N7-C6-O8 | 123.2 |
| P4-C9-N10 | 122.6 |
| P4-C9-S13 | 126.3 |
| N10-C9-S13 | 110.7 |